## Calculated conformers (isolated molecules, atoms numbered as in the SMILES, hydrogens last, ±0.4 kJ/mol)

### CC(=O)C[C@H]1C=CC2=CC=C[C@@H]21

conformer: shape | relative energy (kJ/mol)
1: C1-C2-C4-C5 174°; C2-C4-C5-C6 178° | 0.0
2: C1-C2-C4-C5 -175°; C2-C4-C5-C6 68° | 0.4
3: C1-C2-C4-C5 -82°; C2-C4-C5-C6 -176° | 1.8
4: C1-C2-C4-C5 84°; C2-C4-C5-C6 65° | 4.3

### [N-]=[N+]=CC(=O)CN

1: N2-C3-C4-O5 -180°; C3-C4-C6-N7 -180°; C4-C6-N7-H11 -58° | 0.0
2: N2-C3-C4-O5 -180°; C3-C4-C6-N7 166°; C4-C6-N7-H11 27° | 3.6

12
[N-]=[N+]=CC(=O)CN conformer 1, 0.0 kJ/mol
N -0.716 -2.245 -1.920
N 0.132 -1.702 -1.404
C 1.093 -1.055 -0.793
C 0.768 0.047 0.097
O 1.652 0.657 0.669
C -0.705 0.404 0.281
N -0.954 1.508 1.179
H 2.098 -1.383 -0.989
H -1.232 -0.482 0.643
H -1.130 0.630 -0.699
H -0.555 1.298 2.085
H -0.450 2.323 0.853

12
[N-]=[N+]=CC(=O)CN conformer 2, 3.6 kJ/mol
N 0.953 -1.097 -2.665
N 0.071 -0.646 -2.119
C -0.931 -0.120 -1.460
C -0.765 0.248 -0.066
O -1.692 0.733 0.556
C 0.578 -0.022 0.589
N 0.671 0.702 1.839
H -1.854 0.003 -1.997
H 0.653 -1.113 0.693
H 1.377 0.283 -0.092
H -0.264 0.845 2.200
H 1.203 0.186 2.522